Bond dissociation enthalpies (computed, isolated molecules, 298.15 K, ±0.6 kcal/mol)

O=CC(C=CBr)c1ccco1

| bond | radicals formed | bond dissociation enthalpy (kcal/mol) |
| --- | --- | --- |
| C-C | [CH]=O + BrC=C[CH]c1ccco1 | 56.8 |
| C-H | O=C[C](C=CBr)c1ccco1 + [H] | 71.1 |
| C-C | O=C[CH]c1ccco1 + [CH]=CBr | 76.6 |
| C-Br | [CH]=CC(C=O)c1ccco1 + [Br] | 81.4 |
| C-C | O=C[CH]C=CBr + [c]1ccco1 | 89.6 |
| C-H | O=[C]C(C=CBr)c1ccco1 + [H] | 90.5 |
| C-H | O=CC([C]=CBr)c1ccco1 + [H] | 108.6 |
| C-H | O=CC(C=[C]Br)c1ccco1 + [H] | 109.2 |
| C-H | O=CC(C=CBr)c1c[c]co1 + [H] | 120.1 |
| C-H | O=CC(C=CBr)c1cc[c]o1 + [H] | 120.1 |
| C-H | O=CC(C=CBr)c1[c]cco1 + [H] | 120.5 |

O=CC(C=CC(F)(F)F)B(O)O

| bond | radicals formed | bond dissociation enthalpy (kcal/mol) |
| --- | --- | --- |
| C-C | [CH]=O + OB(O)[CH]C=CC(F)(F)F | 67.7 |
| C-H | O=C[C](C=CC(F)(F)F)B(O)O + [H] | 76.0 |
| C-B | O=C[CH]C=CC(F)(F)F + O[B]O | 86.5 |
| C-H | O=[C]C(C=CC(F)(F)F)B(O)O + [H] | 89.8 |
| C-C | O=C[CH]B(O)O + [CH]=CC(F)(F)F | 90.5 |
| C-C | [CH]=CC(C=O)B(O)O + F[C](F)F | 109.6 |
| C-H | O=CC([C]=CC(F)(F)F)B(O)O + [H] | 109.8 |
| C-H | O=CC(C=[C]C(F)(F)F)B(O)O + [H] | 112.7 |
| C-F | O=CC(C=C[C](F)F)B(O)O + [F] | 116.2 |
| O-H | [O]B(O)C(C=O)C=CC(F)(F)F + [H] | 116.7 |
| B-O | O=CC([B]O)C=CC(F)(F)F + [OH] | 151.1 |

O=CC(C=CC(F)(F)F)C1CCC1

| bond | radicals formed | bond dissociation enthalpy (kcal/mol) |
| --- | --- | --- |
| C-C | [CH]=O + FC(F)(F)C=C[CH]C1CCC1 | 67.2 |
| C-C | O=C[CH]C=CC(F)(F)F + [CH]1CCC1 | 71.3 |
| C-H | O=C[C](C=CC(F)(F)F)C1CCC1 + [H] | 79.8 |
| C-H | O=[C]C(C=CC(F)(F)F)C1CCC1 + [H] | 89.2 |
| C-C | O=C[CH]C1CCC1 + [CH]=CC(F)(F)F | 91.6 |
| C-H | O=CC(C=CC(F)(F)F)[C]1CCC1 + [H] | 99.2 |
| C-H | O=CC(C=CC(F)(F)F)C1C[CH]C1 + [H] | 100.1 |
| C-H | O=CC(C=CC(F)(F)F)C1[CH]CC1 + [H] | 100.4 |
| C-C | [CH]=CC(C=O)C1CCC1 + F[C](F)F | 109.2 |
| C-H | O=CC([C]=CC(F)(F)F)C1CCC1 + [H] | 110.0 |
| C-H | O=CC(C=[C]C(F)(F)F)C1CCC1 + [H] | 113.8 |
| C-F | O=CC(C=C[C](F)F)C1CCC1 + [F] | 116.3 |

O=CC(C=CC(F)(F)F)Oc1ccccc1

| bond | radicals formed | bond dissociation enthalpy (kcal/mol) |
| --- | --- | --- |
| C-O | O=C[CH]C=CC(F)(F)F + [O]c1ccccc1 | 46.5 |
| C-C | [CH]=O + FC(F)(F)C=C[CH]Oc1ccccc1 | 62.9 |
| C-H | O=C[C](C=CC(F)(F)F)Oc1ccccc1 + [H] | 77.1 |
| C-C | O=C[CH]Oc1ccccc1 + [CH]=CC(F)(F)F | 87.8 |
| C-H | O=[C]C(C=CC(F)(F)F)Oc1ccccc1 + [H] | 90.3 |
| C-O | [O]C(C=O)C=CC(F)(F)F + [c]1ccccc1 | 101.7 |
| C-C | [CH]=CC(C=O)Oc1ccccc1 + F[C](F)F | 109.9 |
| C-H | O=CC(C=CC(F)(F)F)Oc1[c]cccc1 + [H] | 112.4 |
| C-H | O=CC([C]=CC(F)(F)F)Oc1ccccc1 + [H] | 112.9 |
| C-H | O=CC(C=CC(F)(F)F)Oc1c[c]ccc1 + [H] | 112.9 |
| C-H | O=CC(C=CC(F)(F)F)Oc1cc[c]cc1 + [H] | 113.9 |
| C-H | O=CC(C=[C]C(F)(F)F)Oc1ccccc1 + [H] | 115.1 |
| C-F | O=CC(C=C[C](F)F)Oc1ccccc1 + [F] | 115.3 |